One bond to hydrogen stretched or pressed: calculated positions (Å) and forces (eV/Å, ±0.009); atoms in the order of the SMILES, hydrogens last

molecule	bond	relaxed length (Å)	length (Å)	force on H, away from its neighbour (eV/Å)	energy above the relaxed shape (eV)
FN1CCN=N1	C4–H10	1.084	1.301	-4.078	0.543
CC(=O)C/C=C/C=C\c1ccc(N)cc1	C10–H25	1.082	1.190	-2.781	0.166
C=C(C)[C@H](Cl)CCOC	C4–H15	1.086	0.999	3.786	0.151
CC#CC[C@H](Cl)Oc1ccccc1	C4–H17	1.089	1.307	-3.953	0.530
C=CC[C@H](N)SC	C3–H12	1.092	1.201	-2.602	0.158
NC(=O)CC[C@H](F)Cl	C5–H13	1.089	1.199	-2.660	0.162
NC[C@H]1C=CCC[C@H]1S	S9–H22	1.340	1.474	-2.470	0.187
O=C[C@H](/C=C\S)C(=O)O	C5–H13	1.082	1.298	-4.157	0.550

# FN1CCN=N1

atom	x (Å)	y (Å)	z (Å)	Fx (eV/Å)	Fy (eV/Å)	Fz (eV/Å)
F1	1.646	1.706	0.221	-0.006	-0.001	-0.007
N2	1.045	0.474	0.498	-0.007	-0.005	0.018
C3	0.324	0.018	-0.690	-0.110	0.021	-0.080
C4	-0.792	-0.735	0.012	-3.116	-0.002	-1.721
N5	-0.963	0.045	1.264	-0.170	-0.081	-0.087
N6	0.037	0.740	1.477	0.045	0.001	-0.031
H7	-0.043	0.875	-1.254	0.009	0.001	-0.005
H8	0.969	-0.604	-1.299	-0.007	-0.016	-0.005
H9	-0.491	-1.744	0.292	-0.185	-0.032	-0.090
H10	-1.924	-0.782	-0.628	3.547	0.114	2.009

# CC(=O)C/C=C/C=C\c1ccc(N)cc1

atom	x (Å)	y (Å)	z (Å)	Fx (eV/Å)	Fy (eV/Å)	Fz (eV/Å)
C1	3.730	-0.431	-2.069	0.031	-0.008	0.000
C2	4.147	0.796	-1.302	0.009	-0.001	0.005
O3	5.304	1.037	-1.038	-0.013	0.004	-0.010
C4	3.025	1.710	-0.832	0.009	0.015	0.012
C5	2.523	1.216	0.493	0.021	0.007	-0.026
C6	1.320	0.652	0.677	0.004	-0.019	-0.005
C7	0.890	0.108	1.951	-0.024	-0.018	0.025
C8	-0.318	-0.420	2.232	0.026	0.001	-0.011
C9	-1.492	-0.483	1.354	0.119	0.124	0.038
C10	-1.866	0.562	0.502	1.346	2.158	0.001
C11	-2.984	0.464	-0.313	0.047	0.089	-0.028
C12	-3.773	-0.687	-0.302	0.013	-0.031	0.029
N13	-4.857	-0.818	-1.170	-0.009	0.019	-0.013
C14	-3.425	-1.727	0.564	0.007	0.008	0.004
C15	-2.311	-1.615	1.382	-0.067	-0.010	-0.043
H16	4.582	-1.087	-2.219	-0.019	0.009	0.006
H17	2.936	-0.952	-1.535	-0.005	-0.004	0.006
H18	3.325	-0.127	-3.035	-0.002	0.002	-0.010
H19	3.437	2.715	-0.739	-0.009	-0.013	0.000
H20	2.212	1.713	-1.558	0.000	-0.002	0.000
H21	3.212	1.297	1.327	-0.005	0.003	0.009
H22	0.645	0.565	-0.167	0.012	-0.002	0.005
H23	1.641	0.087	2.733	-0.007	0.006	-0.011
H24	-0.440	-0.880	3.207	-0.008	0.005	-0.006
H25	-1.234	1.570	0.500	-1.491	-2.347	0.016
H26	-3.252	1.288	-0.961	-0.010	0.004	-0.001
H27	-5.563	-1.466	-0.862	0.008	0.015	0.001
H28	-5.261	0.054	-1.468	0.004	-0.018	0.008
H29	-4.030	-2.623	0.594	-0.003	0.000	0.001
H30	-2.064	-2.429	2.051	0.014	0.004	0.000

# C=C(C)[C@H](Cl)CCOC

atom	x (Å)	y (Å)	z (Å)	Fx (eV/Å)	Fy (eV/Å)	Fz (eV/Å)
C1	2.898	-0.197	0.597	0.014	0.008	-0.003
C2	1.992	0.519	-0.073	-0.010	0.098	-0.028
C3	2.225	1.941	-0.482	0.011	0.005	0.014
C4	0.671	-0.103	-0.415	0.120	3.412	-1.193
Cl5	0.537	-0.259	-2.217	-0.003	-0.001	-0.026
C6	-0.527	0.674	0.108	-0.003	0.089	-0.012
C7	-1.833	-0.067	-0.064	0.003	-0.010	-0.001
O8	-1.754	-1.274	0.663	0.025	0.002	0.000
C9	-2.924	-2.043	0.516	-0.007	-0.020	-0.008
H10	2.705	-1.223	0.878	0.000	-0.019	0.009
H11	3.853	0.228	0.876	-0.026	-0.013	-0.002
H12	3.244	2.244	-0.252	0.003	0.003	-0.001
H13	2.056	2.066	-1.551	0.001	-0.002	-0.006
H14	1.544	2.617	0.038	0.001	-0.009	-0.003
H15	0.635	-1.041	-0.074	-0.118	-3.572	1.250
H16	-0.361	0.852	1.173	0.000	0.002	0.008
H17	-0.592	1.642	-0.390	-0.004	-0.002	0.005
H18	-2.663	0.543	0.310	0.002	0.008	0.004
H19	-2.017	-0.278	-1.123	-0.006	0.005	-0.011
H20	-3.799	-1.502	0.887	-0.014	0.007	0.004
H21	-2.793	-2.951	1.097	0.005	0.001	0.004
H22	-3.094	-2.307	-0.532	0.004	0.005	-0.004

# CC#CC[C@H](Cl)Oc1ccccc1

atom	x (Å)	y (Å)	z (Å)	Fx (eV/Å)	Fy (eV/Å)	Fz (eV/Å)
C1	2.242	-3.661	-0.608	-0.019	-0.008	-0.041
C2	1.591	-2.856	0.420	-0.025	0.025	0.027
C3	1.043	-2.199	1.270	0.034	0.075	0.211
C4	0.393	-1.375	2.287	2.023	0.129	2.632
C5	0.131	0.026	1.765	0.171	0.073	0.200
Cl6	-0.458	1.044	3.141	-0.026	0.028	-0.021
O7	-0.817	-0.059	0.767	-0.021	-0.089	0.040
C8	-0.942	0.982	-0.121	0.016	0.049	-0.024
C9	-1.752	0.719	-1.222	0.008	0.013	0.012
C10	-1.942	1.699	-2.183	-0.007	-0.013	-0.020
C11	-1.328	2.942	-2.053	-0.018	-0.012	-0.028
C12	-0.527	3.193	-0.949	0.017	0.019	0.026
C13	-0.329	2.221	0.030	-0.004	-0.033	0.006
H14	3.251	-3.931	-0.307	0.019	-0.002	0.008
H15	2.302	-3.110	-1.545	0.003	0.000	0.011
H16	1.683	-4.577	-0.790	0.003	0.001	0.005
H17	1.143	-1.287	3.354	-2.278	-0.248	-3.221
H18	-0.562	-1.807	2.586	0.117	0.001	0.166
H19	1.042	0.507	1.415	-0.007	-0.008	0.002
H20	-2.213	-0.254	-1.306	-0.007	-0.013	-0.004
H21	-2.569	1.489	-3.039	0.006	0.009	0.014
H22	-1.477	3.705	-2.803	0.001	0.003	0.000
H23	-0.053	4.157	-0.832	0.000	-0.002	-0.001
H24	0.270	2.449	0.897	-0.001	0.002	-0.001

# C=CC[C@H](N)SC

atom	x (Å)	y (Å)	z (Å)	Fx (eV/Å)	Fy (eV/Å)	Fz (eV/Å)
C1	-1.355	-1.908	-1.547	0.015	0.001	0.000
C2	-0.887	-0.719	-1.166	0.032	0.102	-0.035
C3	0.492	-0.503	-0.624	1.031	1.650	-1.191
C4	0.506	-0.137	0.859	0.053	0.091	-0.018
N5	-0.082	-1.204	1.629	0.008	-0.018	-0.070
S6	-0.336	1.459	1.212	0.007	0.012	-0.017
C7	0.790	2.606	0.396	-0.003	0.016	0.029
H8	-0.737	-2.795	-1.492	0.006	-0.016	-0.008
H9	-2.360	-2.022	-1.927	0.005	0.002	0.012
H10	-1.531	0.151	-1.221	0.009	-0.010	0.007
H11	1.080	-1.416	-0.740	0.047	0.068	-0.052
H12	1.043	0.367	-1.242	-1.178	-1.902	1.329
H13	1.541	-0.006	1.179	-0.006	0.003	-0.006
H14	-1.013	-1.410	1.291	-0.016	-0.004	0.009
H15	-0.147	-0.954	2.606	0.004	0.013	0.017
H16	0.725	2.535	-0.687	-0.002	0.000	-0.001
H17	1.815	2.425	0.717	-0.015	0.003	-0.004
H18	0.501	3.609	0.700	0.006	-0.011	0.003

# NC(=O)CC[C@H](F)Cl

atom	x (Å)	y (Å)	z (Å)	Fx (eV/Å)	Fy (eV/Å)	Fz (eV/Å)
N1	1.515	-0.068	-2.022	-0.043	-0.041	0.002
C2	0.417	-0.265	-1.248	-0.021	-0.058	-0.040
O3	-0.329	-1.214	-1.407	0.055	0.048	-0.002
C4	0.179	0.803	-0.197	-0.106	-0.004	-0.028
C5	-0.992	0.478	0.713	-1.909	-0.410	-1.312
C6	-0.794	-0.755	1.560	-0.153	-0.012	-0.077
F7	-1.900	-0.935	2.340	0.034	-0.008	0.008
Cl8	0.615	-0.585	2.642	0.004	0.025	-0.008
H9	2.170	0.662	-1.826	0.027	0.024	0.007
H10	1.747	-0.767	-2.704	-0.001	0.012	0.009
H11	1.091	0.944	0.386	-0.002	-0.009	0.012
H12	-0.014	1.744	-0.714	0.003	-0.005	0.002
H13	-1.976	0.279	0.057	2.179	0.432	1.463
H14	-1.187	1.314	1.383	-0.076	0.005	-0.039
H15	-0.632	-1.653	0.975	0.007	0.001	0.003

# NC[C@H]1C=CCC[C@H]1S

atom	x (Å)	y (Å)	z (Å)	Fx (eV/Å)	Fy (eV/Å)	Fz (eV/Å)
N1	0.185	-2.699	1.133	0.010	0.032	-0.002
C2	-0.712	-1.907	0.295	-0.005	0.015	0.005
C3	0.037	-0.754	-0.364	-0.005	-0.039	0.011
C4	-0.898	0.064	-1.211	-0.008	0.002	-0.017
C5	-0.802	1.387	-1.365	-0.012	0.020	-0.014
C6	0.271	2.213	-0.721	0.008	-0.006	0.008
C7	1.376	1.342	-0.134	0.021	0.010	-0.035
C8	0.810	0.139	0.613	-0.065	0.012	-0.005
S9	-0.155	0.637	2.081	-1.982	0.738	-1.177
H10	0.318	-2.226	2.018	-0.006	-0.008	-0.008
H11	-0.241	-3.589	1.350	-0.006	-0.017	0.007
H12	-1.574	-1.509	0.842	0.013	-0.005	-0.008
H13	-1.099	-2.550	-0.497	0.003	-0.002	0.002
H14	0.797	-1.211	-1.010	0.002	0.006	-0.009
H15	-1.696	-0.472	-1.715	0.006	0.006	0.007
H16	-1.532	1.903	-1.980	0.010	-0.007	0.011
H17	0.692	2.906	-1.451	0.002	-0.003	-0.006
H18	-0.170	2.835	0.064	-0.004	-0.002	-0.001
H19	2.012	1.929	0.528	0.001	0.006	0.004
H20	2.003	0.961	-0.946	-0.009	0.004	0.011
H21	1.625	-0.443	1.044	0.002	-0.002	0.025
H22	-1.358	1.085	1.357	2.025	-0.762	1.191

# O=C[C@H](/C=C\S)C(=O)O

atom	x (Å)	y (Å)	z (Å)	Fx (eV/Å)	Fy (eV/Å)	Fz (eV/Å)
O1	-2.267	0.458	0.656	0.008	-0.003	0.005
C2	-1.464	0.352	-0.237	-0.024	0.019	-0.038
C3	-0.125	-0.355	-0.062	-0.024	-0.040	0.070
C4	0.925	0.717	0.036	0.203	0.195	-0.018
C5	1.166	1.427	1.145	2.765	2.543	-0.005
S6	0.372	1.341	2.698	0.152	0.104	-0.004
C7	0.116	-1.230	-1.266	0.026	0.027	-0.039
O8	0.424	-0.817	-2.353	-0.014	-0.022	0.038
O9	-0.103	-2.527	-0.998	0.004	-0.002	-0.016
H10	-1.626	0.814	-1.225	0.005	-0.011	0.023
H11	-0.177	-0.957	0.845	-0.001	0.009	-0.012
H12	1.492	0.929	-0.860	-0.012	-0.009	-0.004
H13	2.123	2.304	1.135	-3.063	-2.810	0.029
H14	-0.735	0.695	2.311	-0.021	-0.010	-0.043
H15	0.039	-3.007	-1.825	-0.005	0.006	0.015